Bonds broken and formed (calculated, gas phase, 298.15 K, bond dissociation enthalpies in kcal/mol, machine-learned potential, ±0.5 kcal/mol):

COC(=O)CC(F)C(F)F + C (methane) -> CC(F)C(F)F + COC(C)=O (methyl acetate): ΔH 0.9 kcal/mol
  broken: C-C in COC(=O)CC(F)C(F)F 89.4, C-H in C (methane) 104.7
  formed: C-C in CC(F)C(F)F 94.7, C-H in COC(C)=O (methyl acetate) 98.5

COC(=O)CC(F)NC(C)=O + S (hydrogen sulfide) -> COC(=O)CC(F)S + CC(N)=O (acetamide): ΔH 7.1 kcal/mol
  broken: C-N in COC(=O)CC(F)NC(C)=O 103.3, S-H in S (hydrogen sulfide) 90.9
  formed: C-S in COC(=O)CC(F)S 75.5, N-H in CC(N)=O (acetamide) 111.6